Bond dissociation enthalpies of Oc1cnc(Br)cc1Cl, calculated (isolated molecules, 298.15 K, ±0.5 kcal/mol):

| bond | radicals formed | bond dissociation enthalpy (kcal/mol) |
| --- | --- | --- |
| C-O | hydroxyl radical, [OH] + Clc1[c]cnc(Br)c1 | 114.2 |
| C-Br | Oc1cn[c]cc1Cl + bromine atom, [Br] | 77.6 |
| C-Cl | Oc1[c]cc(Br)nc1 + chlorine atom, [Cl] | 97.7 |
| O-H | [O]c1cnc(Br)cc1Cl + hydrogen atom, [H] | 89.2 |
| C-H | Oc1[c]nc(Br)cc1Cl + hydrogen atom, [H] | 109.3 |
| C-H | Oc1cnc(Br)[c]c1Cl + hydrogen atom, [H] | 115.3 |